Computed vibrations (gas phase, harmonic)

CN1[C@H](O)[C@H]([Si](C)(C)C)[C@@H](Br)[C@H](C(=O)O)[C@H]1F, C10H19BrFNO3Si:

Harmonic vibrations (cm^-1): 41, 51, 59, 76, 99, 107, 116, 142, 145, 157, 169, 177, 179, 194, 201, 213, 221, 232, 243, 250, 272, 304, 319, 340, 366, 416, 454, 488, 535, 608, 623, 637, 660, 678, 684, 698, 702, 724, 760, 777, 790, 816, 863, 868, 883, 896, 934, 989, 1033, 1063, 1092, 1095, 1114, 1120, 1159, 1160, 1183, 1187, 1213, 1227, 1267, 1282, 1285, 1287, 1294, 1298, 1337, 1373, 1384, 1394, 1404, 1433, 1440, 1458, 1463, 1464, 1467, 1469, 1475, 1483, 1497, 1531, 1812, 2969, 3017, 3026, 3028, 3030, 3036, 3057, 3096, 3101, 3102, 3104, 3111, 3122, 3122, 3124, 3134, 3158, 3760, 3837
Zero-point energy: 762 kJ/mol
Entropy at 298.15 K (vibrations below 60 cm^-1 counted as 60): 622.4 J/(mol K)
Rotational constants (GHz): 0.407, 0.314, 0.204

CN1[C@H](O)[C@H]([Si](C)(C)C)[C@@H](Br)[C@@H](C(=O)O)[C@H]1F, C10H19BrFNO3Si:

Harmonic vibrations (cm^-1): 44, 50, 62, 79, 97, 114, 124, 148, 154, 159, 171, 179, 184, 195, 202, 213, 214, 225, 233, 261, 266, 291, 318, 352, 381, 448, 478, 544, 558, 594, 601, 628, 666, 670, 681, 690, 699, 708, 728, 770, 781, 826, 855, 866, 873, 885, 900, 969, 984, 1022, 1085, 1099, 1115, 1140, 1159, 1171, 1180, 1203, 1239, 1254, 1280, 1286, 1287, 1290, 1297, 1325, 1348, 1354, 1377, 1390, 1391, 1430, 1451, 1452, 1458, 1462, 1466, 1468, 1473, 1479, 1501, 1526, 1825, 2971, 2996, 3010, 3021, 3028, 3029, 3044, 3101, 3101, 3104, 3104, 3107, 3108, 3131, 3133, 3143, 3156, 3769, 3858
Zero-point energy: 762 kJ/mol
Entropy at 298.15 K (vibrations below 60 cm^-1 counted as 60): 618.8 J/(mol K)
Rotational constants (GHz): 0.428, 0.275, 0.256

CN1[C@H](O)C[C@H]2CON[C@]21NC(=O)NC1OCCO1, C10H18N4O5:

Harmonic vibrations (cm^-1): 22, 36, 52, 58, 88, 99, 144, 166, 186, 201, 213, 230, 236, 253, 271, 295, 314, 378, 401, 426, 445, 458, 480, 552, 571, 587, 650, 662, 701, 726, 734, 744, 787, 791, 855, 880, 908, 910, 942, 952, 962, 975, 986, 995, 1011, 1047, 1052, 1077, 1079, 1097, 1115, 1124, 1147, 1150, 1158, 1166, 1183, 1208, 1228, 1244, 1256, 1264, 1266, 1274, 1291, 1305, 1330, 1336, 1344, 1368, 1377, 1382, 1394, 1400, 1430, 1442, 1461, 1486, 1497, 1500, 1513, 1516, 1518, 1519, 1530, 1585, 1736, 3006, 3020, 3037, 3042, 3052, 3081, 3089, 3098, 3120, 3130, 3131, 3132, 3140, 3150, 3423, 3607, 3630, 3662
Zero-point energy: 815 kJ/mol
Entropy at 298.15 K (vibrations below 60 cm^-1 counted as 60): 561.3 J/(mol K)
Rotational constants (GHz): 0.691, 0.249, 0.226

CN1[C@H](O)C[C@H]2CON[C@@]21NC(=O)NC1OCCO1, C10H18N4O5:

Harmonic vibrations (cm^-1): 21, 42, 69, 97, 108, 113, 134, 155, 171, 188, 206, 226, 241, 251, 260, 301, 333, 343, 388, 444, 455, 469, 526, 566, 584, 593, 612, 655, 669, 691, 718, 729, 755, 802, 826, 845, 866, 898, 900, 930, 950, 968, 984, 1001, 1008, 1039, 1054, 1065, 1090, 1102, 1124, 1133, 1142, 1161, 1168, 1172, 1200, 1203, 1211, 1243, 1252, 1262, 1263, 1282, 1287, 1308, 1323, 1333, 1339, 1346, 1376, 1388, 1405, 1407, 1422, 1438, 1445, 1466, 1489, 1496, 1500, 1522, 1526, 1529, 1542, 1586, 1770, 3019, 3026, 3029, 3031, 3057, 3065, 3092, 3107, 3116, 3124, 3132, 3134, 3144, 3152, 3444, 3572, 3620, 3820
Zero-point energy: 815 kJ/mol
Entropy at 298.15 K (vibrations below 60 cm^-1 counted as 60): 555.5 J/(mol K)
Rotational constants (GHz): 0.653, 0.301, 0.267